# Calculated conformers (isolated molecules, atoms numbered as in the SMILES, hydrogens last, ±0.4 kJ/mol)

## O=C(CCF)O/N=C/C(F)(F)F

| conformer | shape | ΔE (kJ/mol) |
| --- | --- | --- |
| 1 | O1-C2-C3-C4 0°; C2-C3-C4-F5 -180°; O1-C2-O6-N7 -180°; C2-O6-N7-C8 -180°; N7-C8-C9-F10 -122° | 0.0 |
| 2 | O1-C2-C3-C4 -38°; C2-C3-C4-F5 -70°; O1-C2-O6-N7 -2°; C2-O6-N7-C8 176°; N7-C8-C9-F10 -121° | 0.8 |
| 3 | O1-C2-C3-C4 1°; C2-C3-C4-F5 -180°; O1-C2-O6-N7 0°; C2-O6-N7-C8 180°; N7-C8-C9-F10 121° | 0.9 |
| 4 | O1-C2-C3-C4 -136°; C2-C3-C4-F5 59°; O1-C2-O6-N7 -3°; C2-O6-N7-C8 172°; N7-C8-C9-F10 -123° | 5.2 |

## C=C(C)CC(=C=O)C(=O)OC

| conformer | shape | ΔE (kJ/mol) |
| --- | --- | --- |
| 1 | C1-C2-C4-C5 119°; C2-C4-C5-C6 -81°; C4-C5-C8-O9 1°; C5-C8-O10-C11 -180° | 0.0 |
| 2 | C1-C2-C4-C5 115°; C2-C4-C5-C6 -58°; C4-C5-C8-O9 0°; C5-C8-O10-C11 180° | 1.0 |
| 3 | C1-C2-C4-C5 6°; C2-C4-C5-C6 -91°; C4-C5-C8-O9 4°; C5-C8-O10-C11 -179° | 1.2 |
| 4 | C1-C2-C4-C5 -105°; C2-C4-C5-C6 -95°; C4-C5-C8-O9 5°; C5-C8-O10-C11 -179° | 1.3 |
| 5 | C1-C2-C4-C5 109°; C2-C4-C5-C6 -27°; C4-C5-C8-O9 -2°; C5-C8-O10-C11 -180° | 1.3 |

## CC[C@]1(C(=O)OC)CC[C@]2(CN)CCC[C@@](C=O)(CO)[C@]21C

| conformer | shape | ΔE (kJ/mol) |
| --- | --- | --- |
| 1 | C1-C2-C3-C4 54°; C2-C3-C4-O5 57°; C3-C4-O6-C7 176°; C9-C10-C11-N12 -60°; C10-C11-N12-H37 87°; C9 on C10 equatorial; C11 on C10 axial; C17 on C16 equatorial; C19 on C16 axial; C22 on C21 axial; C3 on C21 equatorial; hydrogen bond O20-H···O5 2.03 Å | 0.0 |
| 2 | C1-C2-C3-C4 51°; C2-C3-C4-O5 -127°; C3-C4-O6-C7 -178°; C9-C10-C11-N12 -64°; C10-C11-N12-H37 -86°; C9 on C10 equatorial; C11 on C10 axial; C17 on C16 equatorial; C19 on C16 axial; C22 on C21 axial; C3 on C21 equatorial | 7.0 |
| 3 | C1-C2-C3-C4 55°; C2-C3-C4-O5 60°; C3-C4-O6-C7 174°; C9-C10-C11-N12 -71°; C10-C11-N12-H37 161°; C9 on C10 equatorial; C11 on C10 axial; C17 on C16 equatorial; C19 on C16 axial; C22 on C21 axial; C3 on C21 equatorial; hydrogen bond O20-H···O18 2.19 Å | 16.0 |
| 4 | C1-C2-C3-C4 52°; C2-C3-C4-O5 -128°; C3-C4-O6-C7 -179°; C9-C10-C11-N12 -174°; C10-C11-N12-H37 56°; C9 on C10 equatorial; C11 on C10 axial; C17 on C16 equatorial; C19 on C16 axial; C22 on C21 axial; C3 on C21 equatorial; hydrogen bond O20-H···N12 1.76 Å | 18.3 |
| 5 | C1-C2-C3-C4 57°; C2-C3-C4-O5 52°; C3-C4-O6-C7 179°; C9-C10-C11-N12 -50°; C10-C11-N12-H37 85°; hydrogen bond O20-H···O5 1.91 Å | 29.4 |

## CC[C@]1(C(=O)OC)CC[C@]2(CN)CCC[C@@](C=O)(CO)[C@@]21C

| conformer | shape | ΔE (kJ/mol) |
| --- | --- | --- |
| 1 | C1-C2-C3-C4 58°; C2-C3-C4-O5 -134°; C3-C4-O6-C7 -180°; C9-C10-C11-N12 -57°; C10-C11-N12-H37 -99°; hydrogen bond O20-H···O18 2.10 Å | 0.0 |
| 2 | C1-C2-C3-C4 48°; C2-C3-C4-O5 -120°; C3-C4-O6-C7 176°; C9-C10-C11-N12 -174°; C10-C11-N12-H37 80°; hydrogen bond O20-H···O18 1.92 Å | 4.8 |
| 3 | C1-C2-C3-C4 51°; C2-C3-C4-O5 74°; C3-C4-O6-C7 175°; C9-C10-C11-N12 -176°; C10-C11-N12-H37 70° | 4.9 |
| 4 | C1-C2-C3-C4 53°; C2-C3-C4-O5 -133°; C3-C4-O6-C7 180°; C9-C10-C11-N12 44°; C10-C11-N12-H37 94° | 9.4 |
| 5 | C1-C2-C3-C4 71°; C2-C3-C4-O5 52°; C3-C4-O6-C7 -179°; C9-C10-C11-N12 177°; C10-C11-N12-H37 -169° | 12.3 |

## CC(C)(C)/C=C/OCC1CC1

| conformer | shape | ΔE (kJ/mol) |
| --- | --- | --- |
| 1 | C1-C2-C5-C6 -122°; C5-C6-O7-C8 2°; C6-O7-C8-C9 179°; O7-C8-C9-C10 152° | 0.0 |
| 2 | C1-C2-C5-C6 -3°; C5-C6-O7-C8 -1°; C6-O7-C8-C9 -79°; O7-C8-C9-C10 -80° | 4.4 |
| 3 | C1-C2-C5-C6 3°; C5-C6-O7-C8 156°; C6-O7-C8-C9 -73°; O7-C8-C9-C10 161° | 7.2 |
| 4 | C1-C2-C5-C6 -120°; C5-C6-O7-C8 161°; C6-O7-C8-C9 -74°; O7-C8-C9-C10 -79° | 8.2 |
| 5 | C1-C2-C5-C6 -1°; C5-C6-O7-C8 -167°; C6-O7-C8-C9 -179°; O7-C8-C9-C10 -82° | 8.4 |

## CC(C)(C)/C=C\OCC1CC1

| conformer | shape | ΔE (kJ/mol) |
| --- | --- | --- |
| 1 | C1-C2-C5-C6 -59°; C5-C6-O7-C8 155°; C6-O7-C8-C9 -75°; O7-C8-C9-C10 -147° | 0.0 |
| 2 | C1-C2-C5-C6 -58°; C5-C6-O7-C8 161°; C6-O7-C8-C9 177°; O7-C8-C9-C10 149° | 0.6 |
| 3 | C1-C2-C5-C6 177°; C5-C6-O7-C8 -156°; C6-O7-C8-C9 78°; O7-C8-C9-C10 -88° | 0.6 |
| 4 | C1-C2-C5-C6 -123°; C5-C6-O7-C8 147°; C6-O7-C8-C9 -74°; O7-C8-C9-C10 -148° | 4.5 |
| 5 | C1-C2-C5-C6 0°; C5-C6-O7-C8 -177°; C6-O7-C8-C9 180°; O7-C8-C9-C10 35° | 5.6 |